## Calculated acidities of CC(=O)OCCCCS(C)(=O)=O (isolated molecules, 298.15 K, from a machine-learned potential, ±0.02 eV)

| ion formed | atom | deprotonation enthalpy (eV) |
| --- | --- | --- |
| [CH2-]C(=O)OCCCCS(C)(=O)=O | C | 15.390 |
| [CH2-]S(=O)(=O)CCCCOC(C)=O | C | 15.798 |
| CC(=O)OCCC[CH-]S(C)(=O)=O | C | 15.852 |